Enthalpies of homolysis, calculated (isolated molecules, 298.15 K, ±0.5 kcal/mol)

COC(=O)CSC(=O)COC(F)(F)F

bond: radicals formed; enthalpy of homolysis (kcal/mol)
C-O: [CH3] (methyl radical) + [O]C(=O)CSC(=O)COC(F)(F)F; 87.7
C-O: C[O] (methoxy radical) + O=[C]CSC(=O)COC(F)(F)F; 100.4
C-C: CO[C]=O + [CH2]SC(=O)COC(F)(F)F; 85.4
C-S: [CH2]C(=O)OC + O=C([S])COC(F)(F)F; 71.6
C-S: COC(=O)C[S] + O=[C]COC(F)(F)F; 76.4
C-C: COC(=O)CS[C]=O + [CH2]OC(F)(F)F; 79.8
C-O: [CH2]C(=O)SCC(=O)OC + [O]C(F)(F)F; 88.9
C-O: COC(=O)CSC(=O)C[O] + F[C](F)F; 101.8
C-F: COC(=O)CSC(=O)CO[C](F)F + [F] (fluorine atom); 128.1
C-H: [CH2]OC(=O)CSC(=O)COC(F)(F)F + [H] (hydrogen atom); 100.1
C-H: COC(=O)[CH]SC(=O)COC(F)(F)F + [H] (hydrogen atom); 89.0
C-H: COC(=O)CSC(=O)[CH]OC(F)(F)F + [H] (hydrogen atom); 91.7

COC(=O)CSC(=O)Cc1ccc(C)cc1

C-O: [CH3] (methyl radical) + Cc1ccc(CC(=O)SCC([O])=O)cc1; 87.8
C-O: C[O] (methoxy radical) + Cc1ccc(CC(=O)SC[C]=O)cc1; 99.4
C-C: CO[C]=O + [CH2]SC(=O)Cc1ccc(C)cc1; 86.0
C-S: [CH2]C(=O)OC + Cc1ccc(CC(=O)[S])cc1; 70.6
C-S: COC(=O)C[S] + Cc1ccc(C[C]=O)cc1; 76.8
C-C: COC(=O)CS[C]=O + [CH2]c1ccc(C)cc1; 71.5
C-C: [CH2]C(=O)SCC(=O)OC + Cc1cc[c]cc1; 98.2
C-C: COC(=O)CSC(=O)Cc1cc[c]cc1 + [CH3] (methyl radical); 103.5
C-H: [CH2]OC(=O)CSC(=O)Cc1ccc(C)cc1 + [H] (hydrogen atom); 99.9
C-H: COC(=O)[CH]SC(=O)Cc1ccc(C)cc1 + [H] (hydrogen atom); 88.7
C-H: COC(=O)CSC(=O)[CH]c1ccc(C)cc1 + [H] (hydrogen atom); 83.1
C-H: COC(=O)CSC(=O)Cc1[c]cc(C)cc1 + [H] (hydrogen atom); 112.8
C-H: COC(=O)CSC(=O)Cc1c[c]c(C)cc1 + [H] (hydrogen atom); 112.6
C-H: [CH2]c1ccc(CC(=O)SCC(=O)OC)cc1 + [H] (hydrogen atom); 89.2

COCC(=O)SCC(=O)O

C-O: [CH3] (methyl radical) + [O]CC(=O)SCC(=O)O; 84.7
C-O: C[O] (methoxy radical) + [CH2]C(=O)SCC(=O)O; 79.6
C-C: [CH2]OC + O=[C]SCC(=O)O; 79.8
C-S: COC[C]=O + O=C(O)C[S]; 77.0
C-S: COCC(=O)[S] + [CH2]C(=O)O; 71.9
C-C: [CH2]SC(=O)COC + O=[C]O; 85.4
C-O: COCC(=O)SC[C]=O + [OH] (hydroxyl radical); 108.3
C-H: [CH2]OCC(=O)SCC(=O)O + [H] (hydrogen atom); 97.7
C-H: CO[CH]C(=O)SCC(=O)O + [H] (hydrogen atom); 86.5
C-H: COCC(=O)S[CH]C(=O)O + [H] (hydrogen atom); 89.5
O-H: COCC(=O)SCC([O])=O + [H] (hydrogen atom); 109.3

COCCC(=O)SCCCO

C-O: [CH3] (methyl radical) + [O]CCC(=O)SCCCO; 84.5
C-O: C[O] (methoxy radical) + [CH2]CC(=O)SCCCO; 86.4
C-C: [CH2]OC + [CH2]C(=O)SCCCO; 81.9
C-C: [CH2]COC + O=[C]SCCCO; 86.0
C-S: COCC[C]=O + OCCC[S]; 79.1
C-S: COCCC(=O)[S] + [CH2]CCO; 81.7
C-C: [CH2]SC(=O)CCOC + [CH2]CO; 87.7
C-C: [CH2]CSC(=O)CCOC + [CH2]O; 89.2
C-O: [CH2]CCSC(=O)CCOC + [OH] (hydroxyl radical); 97.8
C-H: [CH2]OCCC(=O)SCCCO + [H] (hydrogen atom); 96.4
C-H: CO[CH]CC(=O)SCCCO + [H] (hydrogen atom); 95.0
C-H: COC[CH]C(=O)SCCCO + [H] (hydrogen atom); 93.5
C-H: COCCC(=O)S[CH]CCO + [H] (hydrogen atom); 97.7
C-H: COCCC(=O)SC[CH]CO + [H] (hydrogen atom); 99.1
C-H: COCCC(=O)SCC[CH]O + [H] (hydrogen atom); 97.2
O-H: COCCC(=O)SCCC[O] + [H] (hydrogen atom); 108.6

COCCSC(=O)CC=O

C-O: [CH3] (methyl radical) + [O]CCSC(=O)CC=O; 84.2
C-O: C[O] (methoxy radical) + [CH2]CSC(=O)CC=O; 85.1
C-C: [CH2]OC + [CH2]SC(=O)CC=O; 81.5
C-S: [CH2]COC + O=CCC(=O)[S]; 79.5
C-S: COCC[S] + O=[C]CC=O; 76.5
C-C: COCCS[C]=O + [CH2]C=O; 74.3
C-C: [CH2]C(=O)SCCOC + [CH]=O (formyl radical); 76.8
C-H: [CH2]OCCSC(=O)CC=O + [H] (hydrogen atom); 96.9
C-H: CO[CH]CSC(=O)CC=O + [H] (hydrogen atom); 93.2
C-H: COC[CH]SC(=O)CC=O + [H] (hydrogen atom); 96.0
C-H: COCCSC(=O)[CH]C=O + [H] (hydrogen atom); 90.1
C-H: COCCSC(=O)C[C]=O + [H] (hydrogen atom); 89.8

COCCSC(=O)CCF

C-O: [CH3] (methyl radical) + [O]CCSC(=O)CCF; 83.9
C-O: C[O] (methoxy radical) + [CH2]CSC(=O)CCF; 85.0
C-C: [CH2]OC + [CH2]SC(=O)CCF; 81.3
C-S: [CH2]COC + O=C([S])CCF; 79.0
C-S: COCC[S] + O=[C]CCF; 76.4
C-C: COCCS[C]=O + [CH2]CF; 83.1
C-C: [CH2]C(=O)SCCOC + [CH2]F; 86.3
C-F: [CH2]CC(=O)SCCOC + [F] (fluorine atom); 112.4
C-H: [CH2]OCCSC(=O)CCF + [H] (hydrogen atom); 96.6
C-H: CO[CH]CSC(=O)CCF + [H] (hydrogen atom); 93.6
C-H: COC[CH]SC(=O)CCF + [H] (hydrogen atom); 96.4
C-H: COCCSC(=O)[CH]CF + [H] (hydrogen atom); 94.4
C-H: COCCSC(=O)C[CH]F + [H] (hydrogen atom); 100.3

COCCSC(=O)CS

C-O: [CH3] (methyl radical) + [O]CCSC(=O)CS; 84.1
C-O: C[O] (methoxy radical) + [CH2]CSC(=O)CS; 85.1
C-C: [CH2]OC + [CH2]SC(=O)CS; 81.5
C-S: [CH2]COC + O=C([S])CS; 75.5
C-S: COCC[S] + O=[C]CS; 75.7
C-C: COCCS[C]=O + [CH2]S; 75.6
C-S: [CH2]C(=O)SCCOC + [SH] (sulfanyl radical); 68.5
C-H: [CH2]OCCSC(=O)CS + [H] (hydrogen atom); 96.6
C-H: CO[CH]CSC(=O)CS + [H] (hydrogen atom); 93.2
C-H: COC[CH]SC(=O)CS + [H] (hydrogen atom); 95.9
C-H: COCCSC(=O)[CH]S + [H] (hydrogen atom); 82.6
S-H: COCCSC(=O)C[S] + [H] (hydrogen atom); 87.9

COCSC(=O)Cc1ccc(F)cc1

C-O: [CH3] (methyl radical) + [O]CSC(=O)Cc1ccc(F)cc1; 85.5
C-O: C[O] (methoxy radical) + [CH2]SC(=O)Cc1ccc(F)cc1; 80.5
C-S: [CH2]OC + O=C([S])Cc1ccc(F)cc1; 75.4
C-S: COC[S] + O=[C]Cc1ccc(F)cc1; 76.0
C-C: COCS[C]=O + [CH2]c1ccc(F)cc1; 70.5
C-C: [CH2]C(=O)SCOC + Fc1cc[c]cc1; 98.8
C-F: COCSC(=O)Cc1cc[c]cc1 + [F] (fluorine atom); 126.5
C-H: [CH2]OCSC(=O)Cc1ccc(F)cc1 + [H] (hydrogen atom); 97.7
C-H: CO[CH]SC(=O)Cc1ccc(F)cc1 + [H] (hydrogen atom); 94.8
C-H: COCSC(=O)[CH]c1ccc(F)cc1 + [H] (hydrogen atom); 83.7
C-H: COCSC(=O)Cc1[c]cc(F)cc1 + [H] (hydrogen atom); 113.4
C-H: COCSC(=O)Cc1c[c]c(F)cc1 + [H] (hydrogen atom); 115.3